**Enthalpies of homolysis (computed, isolated molecules, 298.15 K, some bonds left out, machine-learned potential, ±0.5 kcal/mol)**

ON1CCC(c2ccccc2)CC1

bond	radicals formed	enthalpy of homolysis (kcal/mol)
C-H	ON1CCC(c2cc[c]cc2)CC1 + hydrogen atom ([H])	112.9
C-H	ON1CCC(c2c[c]ccc2)CC1 + hydrogen atom ([H])	112.4
C-H	ON1CCC(c2[c]cccc2)CC1 + hydrogen atom ([H])	112.0
C-C	ON1CC[CH]CC1 + phenyl radical ([c]1ccccc1)	102.2
C-H	ON1C[CH]C(c2ccccc2)CC1 + hydrogen atom ([H])	100.1
C-H	ON1[CH]CC(c2ccccc2)CC1 + hydrogen atom ([H])	95.3
C-H	ON1CC[C](c2ccccc2)CC1 + hydrogen atom ([H])	89.3
O-H	[O]N1CCC(c2ccccc2)CC1 + hydrogen atom ([H])	74.9
N-O	hydroxyl radical ([OH]) + c1ccc(C2CC[N]CC2)cc1	63.7

ON1CCCCC1

bond	radicals formed	enthalpy of homolysis (kcal/mol)
C-H	ON1C[CH]CCC1 + hydrogen atom ([H])	100.1
C-H	ON1CC[CH]CC1 + hydrogen atom ([H])	99.4
C-H	ON1[CH]CCCC1 + hydrogen atom ([H])	95.2
O-H	[O]N1CCCCC1 + hydrogen atom ([H])	74.7
N-O	hydroxyl radical ([OH]) + C1CC[N]CC1	63.5

SC1CCN(Br)CC1

bond	radicals formed	enthalpy of homolysis (kcal/mol)
C-H	SC1[CH]CN(Br)CC1 + hydrogen atom ([H])	100.9
C-H	S[C]1CCN(Br)CC1 + hydrogen atom ([H])	93.6
S-H	[S]C1CCN(Br)CC1 + hydrogen atom ([H])	87.9
C-S	sulfanyl radical ([SH]) + BrN1CC[CH]CC1	74.8
Br-N	SC1CC[N]CC1 + bromine atom ([Br])	48.9

SC1CCN(C2CC2)CC1

bond	radicals formed	enthalpy of homolysis (kcal/mol)
C-H	SC1CCN(C2[CH]C2)CC1 + hydrogen atom ([H])	109.5
C-H	SC1[CH]CN(C2CC2)CC1 + hydrogen atom ([H])	99.6
C-H	SC1CCN([C]2CC2)CC1 + hydrogen atom ([H])	99.2
C-H	S[C]1CCN(C2CC2)CC1 + hydrogen atom ([H])	93.2
C-H	SC1C[CH]N(C2CC2)CC1 + hydrogen atom ([H])	92.1
C-N	SC1CC[N]CC1 + [CH]1CC1	92.0
S-H	[S]C1CCN(C2CC2)CC1 + hydrogen atom ([H])	87.4
C-S	sulfanyl radical ([SH]) + [CH]1CCN(C2CC2)CC1	74.9

SC1CCN(Cc2ccccc2)CC1

bond	radicals formed	enthalpy of homolysis (kcal/mol)
C-H	SC1CCN(Cc2[c]cccc2)CC1 + hydrogen atom ([H])	113.4
C-H	SC1CCN(Cc2cc[c]cc2)CC1 + hydrogen atom ([H])	112.4
C-H	SC1CCN(Cc2c[c]ccc2)CC1 + hydrogen atom ([H])	112.0
C-H	SC1[CH]CN(Cc2ccccc2)CC1 + hydrogen atom ([H])	101.7
C-C	[CH2]N1CCC(S)CC1 + phenyl radical ([c]1ccccc1)	95.1
C-H	S[C]1CCN(Cc2ccccc2)CC1 + hydrogen atom ([H])	93.1
C-H	SC1C[CH]N(Cc2ccccc2)CC1 + hydrogen atom ([H])	92.1
S-H	[S]C1CCN(Cc2ccccc2)CC1 + hydrogen atom ([H])	87.3
C-H	SC1CCN([CH]c2ccccc2)CC1 + hydrogen atom ([H])	84.6
C-S	sulfanyl radical ([SH]) + [CH]1CCN(Cc2ccccc2)CC1	74.8
C-N	SC1CC[N]CC1 + benzyl radical ([CH2]c1ccccc1)	69.8

SC1CCN(Cl)CC1

bond	radicals formed	enthalpy of homolysis (kcal/mol)
C-H	SC1[CH]CN(Cl)CC1 + hydrogen atom ([H])	100.0
C-H	SC1C[CH]N(Cl)CC1 + hydrogen atom ([H])	95.4
C-H	S[C]1CCN(Cl)CC1 + hydrogen atom ([H])	93.6
S-H	[S]C1CCN(Cl)CC1 + hydrogen atom ([H])	87.9
C-S	sulfanyl radical ([SH]) + ClN1CC[CH]CC1	74.8
Cl-N	SC1CC[N]CC1 + chlorine atom ([Cl])	59.4